Vibrations, calculated (gas phase, harmonic)

**O/C(=C/c1ccco1)COc1ccccc1, C13H12O3**

Frequencies (harmonic, cm-1): 16, 32, 37, 76, 121, 131, 195, 244, 294, 320, 356, 390, 418, 446, 482, 504, 527, 557, 603, 618, 674, 683, 702, 735, 766, 776, 797, 801, 834, 858, 873, 877, 901, 906, 948, 980, 999, 1015, 1032, 1033, 1048, 1076, 1102, 1108, 1171, 1180, 1197, 1201, 1237, 1260, 1275, 1298, 1304, 1337, 1360, 1386, 1421, 1424, 1491, 1501, 1533, 1543, 1613, 1639, 1651, 1742, 3077, 3150, 3185, 3192, 3193, 3204, 3211, 3217, 3259, 3270, 3294, 3760
Zero-point energy: 584 kJ/mol
Entropy at 298.15 K (vibrations below 60 cm^-1 counted as 60): 487.0 J/(mol K)
Rotational constants (GHz): 1.037, 0.288, 0.258

**O/C(=C\c1ccco1)COc1ccccc1, C13H12O3**

Frequencies (harmonic, cm-1): 26, 34, 49, 79, 112, 132, 182, 252, 281, 328, 349, 372, 420, 509, 519, 528, 556, 592, 600, 600, 630, 688, 702, 730, 764, 793, 798, 806, 831, 834, 878, 895, 901, 912, 955, 977, 996, 1015, 1032, 1043, 1051, 1096, 1101, 1110, 1159, 1170, 1177, 1196, 1239, 1259, 1282, 1297, 1331, 1345, 1359, 1379, 1416, 1459, 1490, 1503, 1533, 1545, 1620, 1638, 1651, 1738, 3037, 3097, 3184, 3191, 3204, 3212, 3218, 3222, 3262, 3272, 3297, 3740
Zero-point energy: 585 kJ/mol
Entropy at 298.15 K (vibrations below 60 cm^-1 counted as 60): 487.0 J/(mol K)
Rotational constants (GHz): 1.013, 0.277, 0.247

**O/C(=C\c1cccs1)COC(F)(F)F, C8H7F3O2S**

Frequencies (harmonic, cm-1): 13, 32, 61, 75, 98, 147, 151, 192, 283, 310, 365, 437, 453, 462, 484, 514, 561, 596, 625, 634, 657, 689, 702, 731, 773, 810, 852, 871, 910, 919, 940, 1045, 1064, 1098, 1111, 1158, 1196, 1235, 1248, 1272, 1274, 1318, 1320, 1376, 1396, 1465, 1478, 1516, 1564, 1735, 3055, 3104, 3212, 3215, 3228, 3260, 3742
Zero-point energy: 377 kJ/mol
Entropy at 298.15 K (vibrations below 60 cm^-1 counted as 60): 484.2 J/(mol K)
Rotational constants (GHz): 1.658, 0.233, 0.214

**O/C(=C/c1cccs1)Cc1ccc(F)cc1, C13H11FOS**

Frequencies (harmonic, cm-1): 12, 30, 49, 93, 101, 140, 165, 252, 284, 341, 353, 386, 417, 420, 424, 451, 473, 510, 518, 580, 611, 630, 644, 706, 712, 759, 787, 805, 828, 833, 842, 856, 863, 869, 899, 917, 944, 974, 986, 1036, 1061, 1095, 1112, 1143, 1177, 1180, 1223, 1226, 1264, 1272, 1292, 1317, 1325, 1354, 1390, 1434, 1455, 1475, 1485, 1552, 1571, 1643, 1659, 1712, 3042, 3114, 3133, 3177, 3202, 3211, 3214, 3217, 3224, 3255, 3815
Zero-point energy: 541 kJ/mol
Entropy at 298.15 K (vibrations below 60 cm^-1 counted as 60): 496.2 J/(mol K)
Rotational constants (GHz): 0.883, 0.246, 0.204

**O/C(=C\c1ccncc1)CC1CC1, C11H13NO**

Frequencies (harmonic, cm-1): 33, 50, 80, 93, 154, 193, 243, 292, 320, 355, 388, 396, 451, 506, 555, 617, 675, 698, 754, 790, 810, 816, 842, 858, 862, 887, 907, 917, 963, 981, 1005, 1008, 1019, 1053, 1089, 1095, 1114, 1139, 1153, 1183, 1208, 1224, 1224, 1247, 1265, 1279, 1316, 1344, 1373, 1414, 1422, 1448, 1470, 1479, 1517, 1531, 1593, 1644, 1740, 3012, 3100, 3132, 3150, 3163, 3166, 3169, 3180, 3187, 3226, 3244, 3247, 3789
Zero-point energy: 573 kJ/mol
Entropy at 298.15 K (vibrations below 60 cm^-1 counted as 60): 451.2 J/(mol K)
Rotational constants (GHz): 2.986, 0.316, 0.291

**O/C=C(/O)CC1CC1, C6H10O2**

Frequencies (harmonic, cm-1): 58, 103, 161, 174, 212, 301, 332, 351, 390, 442, 551, 595, 786, 813, 818, 837, 865, 904, 959, 1015, 1052, 1084, 1125, 1145, 1154, 1204, 1208, 1224, 1259, 1276, 1315, 1342, 1410, 1431, 1472, 1482, 1517, 1786, 3017, 3110, 3136, 3149, 3160, 3194, 3226, 3243, 3814, 3877
Zero-point energy: 401 kJ/mol
Entropy at 298.15 K (vibrations below 60 cm^-1 counted as 60): 385.4 J/(mol K)
Rotational constants (GHz): 4.191, 1.157, 0.951